Calculated reaction thermochemistry (isolated molecules, 298.15 K, ±0.03 eV):

reaction: ΔH (eV); ΔG (eV)
O=[N+]([O-])C1CCCCC1F + 3 [H][H] ⇌ NC1CCCCC1F + 2 O: -4.556; -4.403
CC(S)CCO ⇌ C=CC(C)S + O: 0.387; -0.114
CC#CC(CC1CO1)(OC)OC + ClCl ⇌ CC#CC(CC1(Cl)CO1)(OC)OC + Cl: -1.308; -1.246
COP(=O)(O)OCC(F)(F)F + C ⇌ CCOP(=O)(O)OC + FC(F)F: 0.174; 0.082